## Calculated heats of reaction (isolated molecules, 298.15 K, from a machine-learned potential, ±2 kJ/mol)

{"reaction": "C#CCNC(=O)CCO + C (methane) = C#CC (propyne) + CNC(=O)CCO", "reaction_enthalpy_kj_per_mol": 4, "gibbs_energy_of_reaction_kj_per_mol": -4}
{"reaction": "C#CCNC(=O)CCO + ClCl (chlorine) = C#CC(Cl)NC(=O)CCO + Cl (hydrogen chloride)", "reaction_enthalpy_kj_per_mol": -114, "gibbs_energy_of_reaction_kj_per_mol": -112}
{"reaction": "C#CCNC(=O)CCl + [H][H] (hydrogen) = C=CCNC(=O)CCl", "reaction_enthalpy_kj_per_mol": -178, "gibbs_energy_of_reaction_kj_per_mol": -140}
{"reaction": "C#CCNC(=O)CCl + O (water) = C#CCNC(=O)CO + Cl (hydrogen chloride)", "reaction_enthalpy_kj_per_mol": 16, "gibbs_energy_of_reaction_kj_per_mol": 18}